Isomers (computed, isolated molecules, 298.15 K):

**C6H7FN2S (±0.02 eV)**

isomer	ΔH relative to the lowest isomer listed (eV)
CSc1ccnc(CF)n1	0.000
CSc1cc(F)nnc1C	0.856

**C20H31N3O (±0.015 eV)**

isomer	ΔH relative to the lowest isomer listed (eV)
C(=C\N1CCCC[C@H]1OC[C@]12CCCC[C@H]1CCC2)/c1cc[nH]n1	0.000
C(=C\N1CCCC[C@H]1OC[C@]12CCCC[C@@H]1CCC2)/c1cc[nH]n1	0.144
C(=C/N1CCCC[C@H]1OC[C@]12CCCC[C@@H]1CCC2)/c1cc[nH]n1	0.252
C(=C/N1CCCC[C@H]1OC[C@@]12CCCC[C@H]1CCC2)/c1cc[nH]n1	0.341

**C8H15N (±0.008 eV)**

isomer	ΔH relative to the lowest isomer listed (eV)
CC[N@]1C[C@H]1C1CCC1	0.000
CC[N@]1C[C@@H]1C1CCC1	0.159

**C8H4BrNO3 (±0.02 eV)**

isomer	ΔH relative to the lowest isomer listed (eV)
O=[N+]([O-])c1ccc2cc(Br)oc2c1	0.000
O=[N+]([O-])c1cc2ccc(Br)cc2o1	0.160

**C4H5NO (±0.013 eV)**

isomer	ΔH relative to the lowest isomer listed (eV)
Cc1ncco1	0.000
C=CCN=C=O	0.434
N#C/C=C/CO	0.716
C=CCOC#N	1.476
NC1=C[C@H]1C=O	2.240

**C5H6BrF3O (±0.02 eV)**

isomer	ΔH relative to the lowest isomer listed (eV)
CC(=O)C[C@H](Br)C(F)(F)F	0.000
FC(F)(F)C[C@H](Br)[C@H]1CO1	1.171